Tautomers, computed (gas phase, 298.15 K, ±0.2 to 0.7 kcal/mol)

tautomer A: tautomer B | ΔH (A to B) (kcal/mol) | ΔG (A to B) (kcal/mol) | B at equilibrium (%)
COC(=O)C=NOC(O)=CCCO: COC(=O)C=NOC(=O)CCCO | -20.3 | -20.2 | >99
OCCOC(O)=NCF: O=C(NCF)OCCO | -18.2 | -17.9 | >99
CN(C)CCC=S: CN(C)CC=CS | -2.9 | -2.3 | 98
C=C(O)CCNC(O)=CCl: CC(=O)CCNC(=O)CCl | -36.4 | -37.3 | >99
CC(O)=CCNC(=O)CCl: CC(=O)CCNC(=O)CCl | -7.2 | -8.6 | >99
CC(O)=CCNC(O)=CCl: CC(=O)CCNC(=O)CCl | -34.4 | -35.3 | >99
C=C(O)CCNC(=O)CCl: CC(=O)CCNC(=O)CCl | -12.2 | -13.8 | >99
OC(O)=C(Cc1ccncc1)c1ccco1: O=C(O)C(Cc1ccncc1)c1ccco1 | -15.9 | -16.4 | >99
C=Cc1cnccc1OC(=C)O: C=Cc1cnccc1OC(C)=O | -24.5 | -25.0 | >99
BC=[N+]([O-])O: BC[N+](=O)[O-] | -5.0 | -5.7 | >99
COc1cccc2c1NC(=O)C2: COc1cccc2cc(O)[nH]c12 | 12.8 | 12.7 | <1
COc1cccc2c1N=C(O)C2: COc1cccc2cc(O)[nH]c12 | -0.6 | -1.0 | 85